Computed geometry (gas phase, Å, at the energy minimum)

O=C1[C@H](C(F)F)CC[C@@H]1C1CCC1, C10H14F2O

27
O=C1[C@H](C(F)F)CC[C@@H]1C1CCC1 C10H14F2O
O -2.01 -0.32 -1.43
C -1.43 -0.49 -0.39
C -2.02 -0.20 1.00
C -2.70 1.14 1.01
F -1.77 2.13 0.85
F -3.29 1.36 2.21
C -0.86 -0.38 1.97
C 0.07 -1.38 1.26
C -0.01 -1.00 -0.22
C 0.95 0.13 -0.57
C 2.46 -0.18 -0.61
C 2.57 0.76 -1.84
C 1.05 0.59 -2.05
H -2.80 -0.95 1.17
H -3.44 1.25 0.23
H -1.18 -0.73 2.95
H -0.35 0.57 2.11
H 1.08 -1.35 1.65
H -0.31 -2.40 1.40
H 0.17 -1.83 -0.90
H 0.77 1.00 0.07
H 3.06 0.05 0.27
H 2.63 -1.22 -0.90
H 3.23 0.46 -2.64
H 2.82 1.77 -1.53
H 0.47 1.45 -2.35
H 0.83 -0.24 -2.72

Rotational constants (GHz): 1.402, 0.494, 0.469

O=C1[C@H](C(F)F)CC[C@@H]1[C@@H]1CO1, C8H10F2O2

22
O=C1[C@H](C(F)F)CC[C@@H]1[C@@H]1CO1 C8H10F2O2
O -0.27 0.12 -2.10
C -0.41 -0.11 -0.93
C -1.71 0.09 -0.15
C -2.17 1.52 -0.33
F -3.36 1.71 0.29
F -1.28 2.37 0.25
C -1.37 -0.27 1.30
C 0.16 -0.14 1.40
C 0.66 -0.61 0.03
C 2.04 -0.16 -0.35
C 2.89 -0.96 -1.21
O 3.11 -0.92 0.21
H -2.49 -0.54 -0.59
H -2.27 1.80 -1.38
H -1.89 0.36 2.02
H -1.67 -1.30 1.49
H 0.43 0.91 1.54
H 0.58 -0.71 2.22
H 0.63 -1.71 -0.01
H 2.20 0.91 -0.32
H 3.66 -0.48 -1.80
H 2.52 -1.91 -1.59

Rotational constants (GHz): 2.055, 0.540, 0.500

O=C1[C@@H](C2CC2)CC[C@@H]1C1CC1, C11H16O

28
O=C1[C@@H](C2CC2)CC[C@@H]1C1CC1 C11H16O
O -0.80 -1.66 -0.54
C -0.30 -0.62 -0.20
C 1.05 -0.08 -0.69
C 1.30 -0.30 -2.15
C 1.91 -1.58 -2.62
C 2.71 -0.31 -2.66
C 1.04 1.38 -0.22
C 0.26 1.32 1.10
C -0.90 0.38 0.79
C -1.57 -0.27 1.97
C -3.00 -0.69 1.88
C -2.62 0.50 2.72
H 1.81 -0.63 -0.12
H 0.55 0.14 -2.81
H 1.56 -2.00 -3.56
H 2.15 -2.31 -1.86
H 2.91 0.13 -3.63
H 3.50 -0.19 -1.93
H 0.51 1.99 -0.94
H 2.04 1.79 -0.11
H 0.88 0.89 1.89
H -0.08 2.30 1.44
H -1.66 0.93 0.22
H -0.92 -0.91 2.56
H -3.30 -1.59 2.38
H -3.51 -0.50 0.94
H -2.87 1.48 2.36
H -2.66 0.39 3.80

Rotational constants (GHz): 2.284, 0.516, 0.440